Conformers of O=C(COC(F)(F)F)c1nc(OC(F)(F)F)ccc1O, calculated (isolated molecules, atoms numbered as in the SMILES, hydrogens last, from a machine-learned potential, ±0.4 kJ/mol)

conformer	shape	relative energy (kJ/mol)
1	O1-C2-C3-O4 1°; C2-C3-O4-C5 -97°; C3-O4-C5-F6 -67°; O1-C2-C9-N10 -180°; N10-C11-O12-C13 0°; hydrogen bond O20-H···O1 1.77 Å	0.00
2	O1-C2-C3-O4 1°; C2-C3-O4-C5 -179°; C3-O4-C5-F6 -179°; O1-C2-C9-N10 -180°; N10-C11-O12-C13 -1°; hydrogen bond O20-H···O1 1.76 Å	0.50